Calculated enthalpies of isomers (gas phase, 298.15 K):

C10H11NO2 (±1 kJ/mol)

isomer: ΔH relative to the lowest isomer listed (kJ/mol)
N[C@H]1C[C@@H](c2ccccc2)OC1=O: 0.0
N[C@H]1C[C@H](c2ccccc2)OC1=O: 1.1

C8H10O6 (±3 kJ/mol)

CC(=O)CCC(=O)OC(=O)CC(=O)O: 0.0
CC(=O)O[C@H]1C[C@H](OC(C)=O)C(=O)O1: 6.6
COC(=O)[C@H]1C[C@H](OC(C)=O)OC1=O: 12.8
CC(=O)CC(=O)OC(=O)COC(C)=O: 44.1
COC(=O)[C@H]1C[C@H](OC(C)=O)C(=O)O1: 45.8
COC(=O)[C@H]1C[C@H](C(=O)OC)OC1=O: 53.0
COC(=O)CC(=O)OC(=O)CC(C)=O: 53.9
O=C(O)CCC(=O)OC(=O)C[C@H]1CO1: 114.9

C9H9N7O4 (±1.3 kJ/mol)

CCc1nnc(/C(=C\c2nnon2)C(=O)O)nc1NO: 0.0
CCc1nnc(/C(=C/c2nnon2)C(=O)O)nc1NO: 9.8

C12H11F2NO6 (±1.3 kJ/mol)

COC(=O)c1c(C(=O)O)ccc(OC)c1/C=N/OC(F)F: 0.0
COC(=O)c1c(C(=O)O)ccc(OC)c1/C=N\OC(F)F: 5.6

C6H6F4 (±1.9 kJ/mol)

C=C(/C=C/C(F)(F)F)CF: 0.0
C=C(/C=C/CF)C(F)(F)F: 4.3
F/C=C/[C@H]1C[C@@H]1C(F)(F)F: 30.0
FCC=C=CCC(F)(F)F: 52.6
FC(F)C=C=CCC(F)F: 74.4

C9H13F3O2S (±1 kJ/mol)

C=C[C@H](C[C@@H](C=C)S(C)(=O)=O)C(F)(F)F: 0.0
C=C[C@@H](C[C@@H](C=C)C(F)(F)F)S(C)(=O)=O: 0.9